**Computed conformers (gas phase, atoms numbered as in the SMILES, hydrogens last, ±0.4 kJ/mol)**

**C=C[C@@H](OC/C=C/C(=C)C)C(=O)OC**

conformer  shape                                                                                       ΔE (kJ/mol)
1          C1-C2-C3-O4 0°; C2-C3-O4-C5 -166°; C3-O4-C5-C6 69°; O4-C5-C6-C7 -121°; C6-C7-C8-C9 180°     0.0
2          C1-C2-C3-O4 -118°; C2-C3-O4-C5 -158°; C3-O4-C5-C6 -67°; O4-C5-C6-C7 115°; C6-C7-C8-C9 178°  2.4
3          C1-C2-C3-O4 0°; C2-C3-O4-C5 -167°; C3-O4-C5-C6 69°; O4-C5-C6-C7 -122°; C6-C7-C8-C9 179°     2.5
4          C1-C2-C3-O4 -1°; C2-C3-O4-C5 -166°; C3-O4-C5-C6 -175°; O4-C5-C6-C7 -123°; C6-C7-C8-C9 179°  2.5
5          C1-C2-C3-O4 132°; C2-C3-O4-C5 -170°; C3-O4-C5-C6 -81°; O4-C5-C6-C7 115°; C6-C7-C8-C9 175°   2.6

**C=C[C@@H](OC/C=C\C(=C)C)C(=O)OC**

conformer  shape                                                                                      ΔE (kJ/mol)
1          C1-C2-C3-O4 0°; C2-C3-O4-C5 -166°; C3-O4-C5-C6 72°; O4-C5-C6-C7 -123°; C6-C7-C8-C9 -179°   0.0
2          C1-C2-C3-O4 1°; C2-C3-O4-C5 -156°; C3-O4-C5-C6 -71°; O4-C5-C6-C7 116°; C6-C7-C8-C9 54°     1.1
3          C1-C2-C3-O4 -3°; C2-C3-O4-C5 -168°; C3-O4-C5-C6 176°; O4-C5-C6-C7 118°; C6-C7-C8-C9 179°   1.5
4          C1-C2-C3-O4 133°; C2-C3-O4-C5 -174°; C3-O4-C5-C6 173°; O4-C5-C6-C7 111°; C6-C7-C8-C9 178°  4.4
5          C1-C2-C3-O4 1°; C2-C3-O4-C5 -147°; C3-O4-C5-C6 -66°; O4-C5-C6-C7 128°; C6-C7-C8-C9 178°    7.1

**C[C@@H]1N[C@H](O)CCS1**

conformer  shape                                                         ΔE (kJ/mol)
1          N3-C4-O5-H15 48°; C1 on C2 equatorial; O5 on C4 equatorial    0.0
2          N3-C4-O5-H15 -55°; C1 on C2 equatorial; O5 on C4 equatorial   11.6
3          N3-C4-O5-H15 -165°; C1 on C2 equatorial; O5 on C4 equatorial  14.6
4          N3-C4-O5-H15 52°                                              23.5
5          N3-C4-O5-H15 172°; C1 on C2 equatorial; O5 on C4 equatorial   23.9